Relaxed molecules: calculated positions (Å); atoms in no particular order

17
C4H9NO2Si
H -2.119 -0.073 -2.374
C -0.344 -0.002 0.680
N 1.242 -0.956 -0.291
Si -1.010 -0.978 -2.013
H -1.544 -2.192 -1.367
H -0.267 -1.353 -3.232
H 0.493 0.855 -1.153
O 1.510 -1.053 2.052
H -1.252 -0.563 0.908
C 0.938 -0.776 1.028
H -0.646 1.295 2.351
C 0.133 -0.114 -0.799
H 1.476 1.691 1.709
C -0.393 1.382 1.292
H 2.116 -1.223 -0.715
H -1.161 1.983 0.810
O 0.827 2.081 1.117

Bonds of each atom but hydrogen, with their lengths:
C2: H9 1.091, C10 1.537, C12 1.558, C14 1.514
N3: C10 1.365, C12 1.482, H15 1.007
Si4: H1 1.476, H5 1.475, H6 1.476, C12 1.878
O8: C10 1.205
C10: C2 1.537, N3 1.365, O8 1.205
C12: C2 1.558, N3 1.482, Si4 1.878, H7 1.093
C14: C2 1.514, H11 1.092, H16 1.088, O17 1.417
O17: H13 0.961, C14 1.417

Double bond: O8=C10

SMILES: O=C1N[C@@H]([SiH3])[C@@H]1CO

Atoms in the order of the SMILES: O8, C10, N3, C12, Si4, C2, C14, O17


20
C9H8O2S
H -2.571 -1.899 1.476
H 1.241 1.241 1.312
S 0.174 2.184 -3.422
H -2.425 -0.049 3.115
C -1.655 -0.174 2.368
C 0.866 -0.089 -1.920
C -1.737 -1.212 1.446
C -0.748 -1.369 0.484
H -0.813 -2.174 -0.237
O 0.342 -0.742 -2.790
H -0.512 1.517 3.033
C 0.996 1.450 -2.054
C 0.412 0.550 1.358
C 0.337 -0.494 0.438
H 1.596 -1.720 -0.806
O 1.642 2.081 -1.254
H 2.306 -0.149 -0.346
H -0.265 1.007 -3.892
C -0.579 0.706 2.321
C 1.393 -0.665 -0.632

Bonds of each atom but hydrogen, with their lengths:
S3: C12 1.757, H18 1.341
C5: H4 1.080, C7 1.391, C19 1.391
C6: O10 1.207, C12 1.550, C20 1.506
C7: H1 1.081, C5 1.391, C8 1.389
C8: C7 1.389, H9 1.083, C14 1.395
O10: C6 1.207
C12: S3 1.757, C6 1.550, O16 1.206
C13: H2 1.080, C14 1.394, C19 1.391
C14: C8 1.395, C13 1.394, C20 1.513
O16: C12 1.206
C19: C5 1.391, H11 1.081, C13 1.391
C20: C6 1.506, C14 1.513, H15 1.088, H17 1.087

Double bonds: C6=O10, C12=O16
Aromatic bonds: C5:C7, C5:C19, C7:C8, C8:C14, C13:C14, C13:C19

SMILES: O=C(S)C(=O)Cc1ccccc1

Atoms in the order of the SMILES: O16, C12, S3, C6, O10, C20, C14, C8, C7, C5, C19, C13


20
C6H11FO2
C 0.427 -0.536 1.045
H 0.217 2.245 0.088
C -0.245 1.791 -0.782
C -1.183 0.650 -0.537
H -1.848 0.882 0.294
H 1.725 -1.763 2.247
H -0.824 -0.710 2.506
H 0.792 -0.251 -1.660
H -1.164 -1.445 -0.076
H 0.776 3.053 -2.131
O -0.296 0.004 2.136
H 1.249 0.154 0.842
O 0.385 -1.047 -1.301
C 1.025 -1.870 1.421
H -1.788 0.470 -1.426
F -0.010 -2.698 1.864
H -0.377 1.821 -2.886
C 0.076 2.241 -1.997
C -0.435 -0.644 -0.216
H 1.497 -2.348 0.566

Bonds of each atom but hydrogen, with their lengths:
C1: O11 1.416, H12 1.092, C14 1.509, C19 1.531
C3: H2 1.085, C4 1.497, C18 1.335
C4: C3 1.497, H5 1.089, H15 1.090, C19 1.529
O11: C1 1.416, H7 0.962
O13: H8 0.963, C19 1.418
C14: C1 1.509, H6 1.088, F16 1.398, H20 1.087
F16: C14 1.398
C18: C3 1.335, H10 1.080, H17 1.083
C19: C1 1.531, C4 1.529, H9 1.092, O13 1.418

Double bond: C3=C18

SMILES: C=CC[C@@H](O)[C@@H](O)CF

Atoms in the order of the SMILES: C18, C3, C4, C19, O13, C1, O11, C14, F16


27
C10H15FSi
H 0.802 -1.941 -1.403
H -0.352 3.510 -1.383
H 1.043 -3.940 0.019
C 1.192 -0.552 0.187
C -1.421 1.539 1.010
H -1.806 -1.108 -0.872
C 0.956 0.652 -0.672
H -1.369 0.643 1.629
H -0.655 2.520 -2.811
C 1.483 -2.820 1.798
H -1.525 -0.451 -2.487
H 1.596 -3.696 2.420
H 1.337 0.458 -1.679
H 1.909 -1.437 3.382
Si -0.875 1.186 -0.735
F 1.686 1.749 -0.172
H 1.644 0.566 1.959
C 1.170 -2.957 0.449
C 1.657 -1.550 2.337
C -0.982 2.718 -1.790
C 1.032 -1.830 -0.351
H -0.787 2.302 1.466
C -1.869 -0.206 -1.481
H -2.007 3.088 -1.834
H -2.450 1.903 1.027
C 1.507 -0.421 1.540
H -2.920 0.078 -1.552

Bonds of each atom but hydrogen, with their lengths:
C4: C7 1.498, C21 1.396, C26 1.395
C5: H8 1.090, Si15 1.862, H22 1.092, H25 1.092
C7: C4 1.498, H13 1.094, Si15 1.908, F16 1.409
C10: H12 1.080, C18 1.392, C19 1.391
Si15: C5 1.862, C7 1.908, C20 1.863, C23 1.866
F16: C7 1.409
C18: H3 1.080, C10 1.392, C21 1.389
C19: C10 1.391, H14 1.081, C26 1.390
C20: H2 1.091, H9 1.090, Si15 1.863, H24 1.091
C21: H1 1.083, C4 1.396, C18 1.389
C23: H6 1.090, H11 1.091, Si15 1.866, H27 1.091
C26: C4 1.395, H17 1.081, C19 1.390

Aromatic bonds: C4:C21, C4:C26, C10:C18, C10:C19, C18:C21, C19:C26

SMILES: C[Si](C)(C)[C@@H](F)c1ccccc1

Atoms in the order of the SMILES: C5, Si15, C20, C23, C7, F16, C4, C21, C18, C10, C19, C26


28
C10H12F3NOSi
N 2.286 -0.227 0.925
C -0.556 -0.430 -1.109
C -1.408 0.653 -1.274
H 2.201 0.553 1.555
C 2.702 0.031 -0.350
H 1.272 -1.705 2.718
C -2.468 0.137 0.828
Si 1.742 -1.840 1.325
F -3.568 2.359 -1.739
H -3.216 0.352 1.576
H 2.079 1.999 -0.843
C 3.016 1.461 -0.695
F -4.384 2.022 0.228
H 2.853 -2.803 1.258
H -1.703 -1.572 1.863
C -1.613 -0.947 0.984
C -0.647 -1.246 0.023
H -1.339 1.269 -2.158
H 0.732 -2.710 -0.725
C -3.242 2.139 -0.460
H 3.589 1.489 -1.616
C 0.320 -2.374 0.226
H 3.567 1.953 0.104
C -2.362 0.939 -0.302
O 2.771 -0.879 -1.162
F -2.641 3.258 -0.022
H 0.189 -0.650 -1.861
H -0.172 -3.224 0.703

Bonds of each atom but hydrogen, with their lengths:
N1: H4 1.006, C5 1.366, Si8 1.749
C2: C3 1.388, C17 1.398, H27 1.081
C3: C2 1.388, H18 1.080, C24 1.392
C5: N1 1.366, C12 1.504, O25 1.222
C7: H10 1.079, C16 1.389, C24 1.390
Si8: N1 1.749, H6 1.476, H14 1.472, C22 1.875
F9: C20 1.338
C12: C5 1.504, H11 1.091, H21 1.085, H23 1.088
F13: C20 1.338
C16: C7 1.389, H15 1.082, C17 1.395
C17: C2 1.398, C16 1.395, C22 1.500
C20: F9 1.338, F13 1.338, C24 1.496, F26 1.344
C22: Si8 1.875, C17 1.500, H19 1.090, H28 1.092
C24: C3 1.392, C7 1.390, C20 1.496
O25: C5 1.222
F26: C20 1.344

Double bond: C5=O25
Aromatic bonds: C2:C3, C2:C17, C3:C24, C7:C16, C7:C24, C16:C17

SMILES: CC(=O)N[SiH2]Cc1ccc(C(F)(F)F)cc1

Atoms in the order of the SMILES: C12, C5, O25, N1, Si8, C22, C17, C16, C7, C24, C20, F9, F13, F26, C3, C2


29
C13H13NO2
C 2.893 -3.583 0.655
H 3.369 -1.714 -0.191
H -1.456 -3.898 -0.737
H -0.153 0.382 2.548
H 3.870 -3.734 1.090
C 0.580 -0.705 0.979
C -0.028 0.382 1.474
H -2.291 4.383 1.524
H 1.401 -2.136 -1.772
H -0.860 3.030 -2.278
C -0.963 2.880 -1.213
H -1.345 -2.125 -0.823
C -2.195 4.994 -1.073
O 0.835 -0.885 -0.343
C -0.426 1.752 -0.613
H -1.335 2.377 2.590
C -0.552 1.547 0.770
H 0.098 1.026 -1.213
C -0.838 -3.063 -1.049
H 0.895 -1.509 1.631
C -1.639 3.831 -0.448
H 2.145 -4.348 0.798
C 1.301 -2.200 -0.684
C 2.623 -2.484 -0.041
N -2.648 5.934 -1.579
C -1.231 2.517 1.522
H -0.656 -3.125 -2.124
O 0.382 -3.170 -0.331
C -1.770 3.646 0.930

Bonds of each atom but hydrogen, with their lengths:
C1: H5 1.080, H22 1.079, C24 1.329
C6: C7 1.340, O14 1.358, H20 1.082
C7: H4 1.081, C6 1.340, C17 1.459
C11: H10 1.080, C15 1.386, C21 1.395
C13: C21 1.433, N25 1.160
O14: C6 1.358, C23 1.436
C15: C11 1.386, C17 1.404, H18 1.078
C17: C7 1.459, C15 1.404, C26 1.403
C19: H3 1.085, H12 1.090, H27 1.092, O28 1.420
C21: C11 1.395, C13 1.433, C29 1.397
C23: H9 1.094, O14 1.436, C24 1.497, O28 1.382
C24: C1 1.329, H2 1.083, C23 1.497
N25: C13 1.160
C26: H16 1.082, C17 1.403, C29 1.384
O28: C19 1.420, C23 1.382
C29: H8 1.080, C21 1.397, C26 1.384

Double bonds: C1=C24, C6=C7
Triple bond: C13#N25
Aromatic bonds: C11:C15, C11:C21, C15:C17, C17:C26, C21:C29, C26:C29

SMILES: C=C[C@@H](OC)O/C=C\c1ccc(C#N)cc1

Atoms in the order of the SMILES: C1, C24, C23, O28, C19, O14, C6, C7, C17, C26, C29, C21, C13, N25, C11, C15